## Bond dissociation enthalpy by substituent (computed, isolated molecules, 298.15 K, ±0.02 eV)

substituent: molecule | product | bond dissociation enthalpy (eV)
- H: CC(C)C(=O)O | C[C](C)C(=O)O + [H] | 3.895
- 2-oxopropyl: CC(=O)CCC(C)C(=O)O | C[C](CCC(C)=O)C(=O)O + [H] | 3.905
- ethyl: CCCC(C)C(=O)O | CCC[C](C)C(=O)O + [H] | 3.919
- methoxycarbonyl: COC(=O)CC(C)C(=O)O | COC(=O)C[C](C)C(=O)O + [H] | 3.983
- acetamido: CC(=O)NCC(C)C(=O)O | C[C](CNC(C)=O)C(=O)O + [H] | 3.984